Calculated reaction enthalpies from bond strengths (isolated molecules, 298.15 K, bond dissociation enthalpies in kJ/mol, ±2 kJ/mol)

C#CCNCC(=O)O + F -> C#CF + CNCC(=O)O; broken C-C in C#CCNCC(=O)O 487.3, F-H in F 570.3; formed C-F in C#CF 542.4, C-H in CNCC(=O)O 388.5; ΔH 1057.6 - 930.9 = 126.7 kJ/mol

C=C(C)NCC(=O)O + ClCl -> C=C(C)NC(Cl)C(=O)O + Cl; broken C-H in C=C(C)NCC(=O)O 331.5, Cl-Cl in ClCl 242.0; formed C-Cl in C=C(C)NC(Cl)C(=O)O 264.9, H-Cl in Cl 431.1; ΔH 573.5 - 696.0 = -122.5 kJ/mol